## Calculated geometry (isolated molecules, Å, at the energy minimum)

30
C13H14FNO
H 2.713 -0.792 -4.190
H 2.153 0.442 -2.165
H 2.409 2.769 0.871
C 0.787 1.200 -0.139
N 1.704 0.826 0.789
H 1.165 -1.192 0.798
C -3.720 -0.572 1.424
F -4.864 -0.789 2.092
C -1.948 0.893 0.795
H -3.606 1.464 2.057
O 0.656 2.357 -0.517
C -3.160 -1.613 0.705
H 1.118 -1.720 -4.081
C -0.103 0.118 -0.690
H 2.328 1.948 2.445
C 1.787 -0.977 -3.667
C -1.974 -1.384 0.021
H -0.465 -1.233 -2.254
C 1.834 -0.515 1.317
C -3.134 0.679 1.485
C 1.470 -0.307 -2.551
H 1.593 -0.528 2.382
H 3.605 1.520 1.293
H -1.514 -2.197 -0.523
C 0.232 -0.520 -1.827
C 2.562 1.828 1.385
C -1.356 -0.129 0.045
H -1.488 1.872 0.813
H -3.641 -2.580 0.698
H 2.858 -0.868 1.190
SMILES: C=C/C=C(\C(=O)N(C)C)c1ccc(F)cc1

34
C14H17NO2
H 3.508 1.448 2.385
H 2.871 3.004 1.794
H 0.737 -4.949 -3.330
C 1.259 0.111 2.345
C 0.239 -4.256 -2.661
C 0.624 2.161 1.090
H 2.277 -0.897 -2.522
H 0.245 -0.203 2.125
C -0.548 -2.087 -1.094
H -1.823 2.845 1.080
N 1.505 1.444 1.839
H 1.952 -0.612 1.909
H 1.389 0.110 3.429
C 1.389 -0.903 -1.906
H -4.976 1.725 -0.577
H 2.471 2.443 3.423
C 0.598 -2.054 -1.882
H -1.777 -1.008 0.284
H -4.246 2.848 0.698
C -0.132 0.199 -0.370
H 1.649 1.088 -1.185
H -1.167 -2.969 -1.043
C -0.486 1.401 0.412
H -0.766 -4.047 -3.034
O 0.743 3.369 0.928
C -2.905 1.499 -0.221
O 1.033 -3.086 -2.650
C 1.030 0.201 -1.155
C -0.899 -0.963 -0.346
C -4.109 2.053 -0.023
H -2.796 0.708 -0.951
C 2.655 2.127 2.394
H 0.171 -4.697 -1.665
C -1.717 1.948 0.480
SMILES: C=C/C=C(/C(=O)N(C)C)c1ccc(OC)cc1

34
C14H17NO2
C -1.736 -2.603 1.985
C -1.508 -1.231 1.575
C 1.766 -3.108 -1.179
H 0.517 5.922 -2.304
H 2.498 -2.578 -1.793
N 1.125 -2.193 -0.260
H -1.980 -0.460 2.174
H -0.460 4.574 -2.926
H 1.287 4.359 -2.656
H 1.414 -0.959 1.401
C -0.302 2.879 0.678
O -0.902 -2.470 -1.242
C -0.198 -1.920 -0.405
O 0.133 4.505 -0.938
H -2.603 -3.963 3.350
H -0.280 0.076 -1.964
C 0.382 4.846 -2.288
C 1.996 -1.519 0.678
H -0.292 3.679 1.404
C -0.525 0.530 0.117
H -2.891 -2.171 3.701
C -0.772 -0.868 0.508
H 2.671 -0.833 0.159
H -1.314 -3.385 1.366
C -0.069 3.190 -0.664
C -2.447 -2.932 3.072
H 2.596 -2.258 1.210
C -0.051 2.173 -1.613
C -0.523 1.570 1.059
H -0.676 1.345 2.106
H 1.008 -3.548 -1.817
H 0.125 2.385 -2.656
H 2.283 -3.892 -0.624
C -0.274 0.857 -1.214
SMILES: C=C/C=C(\C(=O)N(C)C)c1ccc(OC)cc1

30
C13H15NO
C -0.033 -2.047 0.724
C -0.713 -2.994 -0.139
H -1.120 -5.011 -0.622
C -1.467 1.179 -0.144
H 0.054 -4.735 0.780
H 1.348 1.812 3.338
H 3.102 1.385 0.196
O 0.335 -0.199 2.898
C -0.574 -0.298 -1.818
C -1.983 1.547 -2.470
H 1.827 0.423 -0.547
C -2.107 1.914 -1.134
C -0.030 -0.704 0.606
H 0.047 -1.141 -2.089
H -2.476 2.122 -3.240
H 2.988 1.696 2.681
H 0.485 -2.464 1.581
H 1.909 2.985 2.119
C -0.586 -4.319 0.013
C 2.021 1.280 0.089
H -1.097 0.156 -3.845
H -2.702 2.775 -0.862
C 0.602 0.069 1.734
H -1.364 -2.606 -0.911
C -0.702 0.055 -0.471
H 1.630 2.175 -0.398
C 1.951 1.946 2.447
H -1.566 1.468 0.894
C -1.211 0.440 -2.809
N 1.435 1.092 1.399
SMILES: C=C/C=C(/C(=O)N(C)C)c1ccccc1

30
C13H15NO
H -2.615 1.354 2.860
H -2.504 -0.905 1.798
H -1.292 2.487 2.496
H -0.852 -1.214 2.359
C 2.141 0.112 0.505
H 4.050 -0.196 1.425
H -1.219 -1.220 0.627
H -3.560 1.562 -3.346
H 0.712 -1.971 -1.754
C -0.508 1.278 0.490
C -0.052 0.392 -0.639
H -0.337 -0.207 -2.629
O -0.253 2.475 0.479
C -2.641 1.017 -3.196
C -1.545 1.448 2.673
H -2.348 1.712 -1.237
C -1.969 1.089 -2.039
C 1.193 -0.364 -0.407
C 3.323 -0.585 0.726
C 2.631 -2.262 -0.851
N -1.176 0.675 1.506
H 2.812 -3.192 -1.372
C 1.450 -1.568 -1.073
H 1.960 1.047 1.019
H -1.007 1.085 3.551
H 4.492 -2.315 0.223
C -0.732 0.371 -1.801
H -2.278 0.411 -4.015
C 3.574 -1.772 0.049
C -1.448 -0.744 1.574
SMILES: C=C/C=C(\C(=O)N(C)C)c1ccccc1